Calculated positions (Å) and forces (eV/Å, ±0.009), distorted molecules. Atoms in the order of the SMILES, hydrogens last

N#CCCOC(=O)OCCl

Energy above the relaxed shape: 0.355 eV

atom  x (Å)   y (Å)   z (Å)   Fx (eV/Å)  Fy (eV/Å)  Fz (eV/Å)
N1    -4.447  0.744   0.010   -0.004     0.001      0.005
C2    -3.369  0.452   0.306   0.003      -0.030     -0.043
C3    -2.001  0.060   0.636   0.139      -0.083     0.056
C4    -1.322  -0.554  -0.582  0.924      0.471      0.153
O5    0.052   -0.971  -0.223  -5.698     -4.642     -0.532
C6    0.922   -0.114  -0.161  3.198      3.421      0.153
O7    0.781   1.062   -0.349  0.293      0.978      -0.039
O8    2.069   -0.730  0.171   0.821      0.154      0.158
C9    3.199   0.106   0.187   -0.072     -0.055     0.054
Cl10  3.875   0.298   -1.440  0.030      0.006      -0.037
H11   -2.025  -0.664  1.449   -0.008     0.023      0.004
H12   -1.450  0.939   0.965   0.018      0.003      -0.019
H13   -1.864  -1.425  -0.932  0.380      -0.218     0.093
H14   -1.232  0.176   -1.383  -0.041     -0.016     0.017
H15   3.938   -0.396  0.796   0.020      0.005      -0.003
H16   2.949   1.095   0.555   -0.004     -0.016     -0.019

CC(=O)c1nccc(-c2ccncc2)n1

Energy above the relaxed shape: 5.587 eV

atom  x (Å)   y (Å)   z (Å)   Fx (eV/Å)  Fy (eV/Å)  Fz (eV/Å)
C1    2.938   -1.483  -2.976  3.812      -1.198     3.770
C2    1.669   -1.083  -2.512  -10.314    -0.817     -1.481
O3    0.537   -1.213  -3.285  6.021      0.784      3.460
C4    1.328   -0.686  -1.019  5.258      2.183      -1.740
N5    2.571   -0.341  -0.433  -4.847     -0.065     3.041
C6    2.211   0.161   0.916   14.441     -3.370     -4.916
C7    1.086   0.344   1.367   -7.160     3.236      5.277
C8    -0.024  0.266   0.580   -1.303     -1.737     -2.360
C9    -1.427  0.602   0.955   5.019      -0.642     -0.170
C10   -2.342  0.682   -0.067  3.427      -1.447     -2.324
C11   -3.507  0.897   0.360   -8.548     2.214      0.861
N12   -3.823  1.136   1.684   -5.874     0.581      -3.991
C13   -3.051  1.217   2.614   8.197      -3.092     0.952
C14   -1.615  0.767   2.265   -5.494     2.405      -0.278
N15   0.133   -0.291  -0.621  -0.865     -0.524     -0.395
H16   2.894   -1.973  -3.905  0.187      0.011      -1.244
H17   3.349   -2.299  -2.151  -1.069     1.716      -1.939
H18   3.699   -0.676  -2.752  -0.706     -0.798     -0.967
H19   3.292   0.193   1.528   -3.339     0.467      -1.306
H20   1.011   0.838   2.328   -0.085     -0.370     0.243
H21   -2.157  0.392   -1.095  0.463      0.303      0.239
H22   -4.440  0.989   -0.349  1.919      -0.374     1.491
H23   -3.216  1.111   3.635   -1.366     0.840      1.738
H24   -0.904  0.680   2.973   2.225      -0.303     2.039

N[C@H](CCCO)[C@@H]1CO1

Energy above the relaxed shape: 1.088 eV

atom  x (Å)   y (Å)   z (Å)   Fx (eV/Å)  Fy (eV/Å)  Fz (eV/Å)
N1    0.327   -1.451  0.471   2.558      2.541      0.207
C2    0.404   -0.183  -0.391  1.164      -1.498     0.901
C3    -0.903  0.582   -0.296  3.605      2.369      -1.769
C4    -1.074  1.357   0.940   -2.917     0.786      0.936
C5    -1.374  0.573   2.204   0.054      1.828      2.790
O6    -0.171  0.035   2.872   -0.901     -1.714     -3.358
C7    0.705   -0.598  -1.797  0.034      0.362      -1.186
C8    2.056   -0.589  -2.392  1.944      0.015      2.605
O9    1.199   0.488   -2.595  -0.366     0.575      -0.703
H10   1.212   -1.966  0.334   -0.960     0.147      0.096
H11   -0.432  -1.952  0.142   -1.566     -1.564     -0.690
H12   1.288   0.415   -0.036  -0.954     -0.430     -0.180
H13   -1.646  -0.072  -0.470  -2.882     -2.267     -0.432
H14   -0.896  1.289   -1.182  -0.030     -0.652     0.901
H15   -0.297  2.017   1.166   1.588      0.890      0.043
H16   -1.956  2.052   0.754   0.737      -0.804     0.368
H17   -1.826  1.301   3.015   0.954      -1.203     -1.592
H18   -2.201  -0.115  2.026   0.348      -0.731     0.028
H19   0.146   -0.666  2.141   -0.659     1.708      2.060
H20   -0.033  -1.169  -2.358  -0.175     -0.073     0.381
H21   2.393   -1.201  -3.226  -0.457     0.138      -0.003
H22   2.887   -0.356  -1.623  -1.121     -0.421     -1.402

N#C/C=C\c1ccc([N+](=O)[O-])cc1

Energy above the relaxed shape: 1.179 eV

atom  x (Å)   y (Å)   z (Å)   Fx (eV/Å)  Fy (eV/Å)  Fz (eV/Å)
N1    -0.981  -4.026  0.432   -0.163     -0.440     0.024
C2    -1.586  -3.148  -0.022  2.348      -1.284     1.305
C3    -2.172  -2.039  -0.519  -8.117     -5.031     -2.480
C4    -1.995  -0.811  -0.705  2.491      5.360      -0.059
C5    -0.758  -0.141  -0.305  0.218      0.858      -0.096
C6    -0.678  1.236   -0.550  0.091      -0.036     0.053
C7    0.449   1.966   -0.208  0.017      0.057      -0.001
C8    1.505   1.296   0.387   0.016      0.041      -0.015
N9    2.707   2.055   0.755   -0.030     0.001      -0.004
O10   2.719   3.250   0.500   0.010      -0.009     0.006
O11   3.617   1.445   1.295   0.012      0.001      0.000
C12   1.468   -0.066  0.643   -0.002     -0.005     0.008
C13   0.334   -0.783  0.295   -0.028     0.018      -0.016
H14   -3.339  -2.399  -0.954  3.217      0.849      1.228
H15   -2.726  -0.158  -1.166  -0.091     -0.349     0.034
H16   -1.515  1.740   -1.015  0.004      0.000      0.002
H17   0.521   3.026   -0.392  0.006      -0.019     0.005
H18   2.316   -0.545  1.106   -0.012     -0.003     -0.004
H19   0.311   -1.842  0.496   0.016      -0.013     0.011

CS(=O)(=O)OC[C@H]1CO1

Energy above the relaxed shape: 1.563 eV

atom  x (Å)   y (Å)   z (Å)   Fx (eV/Å)  Fy (eV/Å)  Fz (eV/Å)
C1    -2.325  -1.643  0.775   0.273      0.962      -0.401
S2    -0.814  -1.113  0.029   4.555      0.477      4.191
O3    -0.930  -0.798  -1.336  -0.312     -0.688     -1.743
O4    0.364   -1.920  0.569   -4.024     2.224      -1.955
O5    -0.782  0.375   0.768   0.488      -0.719     0.400
C6    0.102   1.456   0.193   -5.452     -1.608     -3.838
C7    1.454   1.077   0.137   5.622      0.168      0.516
C8    2.261   0.586   -1.102  -3.180     -0.179     2.024
O9    2.208   1.970   -0.815  0.234      -0.954     0.941
H10   -3.084  -0.974  0.372   0.000      0.103      0.323
H11   -2.511  -2.607  0.379   -0.088     -1.097     -0.025
H12   -2.214  -1.597  1.859   -0.059     -0.099     -0.286
H13   -0.286  1.422   -0.937  0.838      0.845      2.163
H14   -0.273  2.370   0.679   0.748      -0.502     0.011
H15   1.976   0.934   1.154   -0.604     0.310      -1.747
H16   1.576   0.236   -1.877  0.583      0.178      -0.251
H17   3.087   -0.059  -0.816  0.377      0.580      -0.323

Fc1ccc(CC=C=CC2CC2)cc1

Energy above the relaxed shape: 0.515 eV

atom  x (Å)   y (Å)   z (Å)   Fx (eV/Å)  Fy (eV/Å)  Fz (eV/Å)
F1    3.339   -0.704  2.341   -1.352     -0.378     -2.051
C2    2.534   -0.927  1.118   3.899      1.109      5.848
C3    3.006   -0.305  0.050   0.098      0.795      -2.611
C4    2.240   -0.520  -1.092  0.025      0.161      -0.546
C5    1.104   -1.324  -1.058  -0.002     0.000      0.017
C6    0.243   -1.490  -2.277  -0.005     -0.026     -0.025
C7    -0.878  -0.474  -2.346  0.000      -0.017     -0.013
C8    -1.072  0.451   -1.442  -0.005     0.010      0.014
C9    -1.226  1.341   -0.494  0.001      0.015      0.006
C10   -2.031  1.127   0.728   0.020      0.034      -0.015
C11   -2.737  2.305   1.348   -0.017     0.003      -0.003
C12   -1.536  1.716   2.024   -0.028     -0.017     0.005
C13   0.738   -1.913  0.151   -0.472     -0.285     -0.135
C14   1.486   -1.712  1.305   -2.286     -1.425     -0.629
H15   3.890   0.314   0.034   -0.078     -0.122     0.244
H16   2.532   -0.050  -2.021  -0.033     -0.010     -0.049
H17   -0.193  -2.493  -2.292  0.010      0.021      -0.002
H18   0.853   -1.406  -3.179  -0.002     0.001      0.005
H19   -1.544  -0.539  -3.200  0.007      0.000      0.009
H20   -0.728  2.302   -0.590  -0.008     -0.010     -0.003
H21   -2.531  0.172   0.786   -0.009     -0.022     0.005
H22   -2.621  3.260   0.856   0.002      -0.002     0.004
H23   -3.708  2.134   1.787   0.014      -0.001     -0.001
H24   -0.612  2.273   1.988   0.020      0.005      0.002
H25   -1.688  1.141   2.924   0.006      0.004      -0.001
H26   -0.148  -2.533  0.195   -0.027     -0.008     -0.053
H27   1.215   -2.164  2.247   0.224      0.164      -0.022

CS[C@H]1C[C@H]1B(O)O

Energy above the relaxed shape: 0.213 eV

atom  x (Å)   y (Å)   z (Å)   Fx (eV/Å)  Fy (eV/Å)  Fz (eV/Å)
C1    0.587   -1.203  -2.000  -1.105     -0.739     -0.201
S2    1.611   -0.147  -1.000  0.374      0.310      -0.276
C3    1.018   -0.572  0.580   -0.706     -0.597     1.960
C4    0.947   0.480   1.680   1.052      1.089      -1.685
C5    -0.329  -0.070  1.140   -0.235     0.761      -1.027
B6    -1.307  0.883   0.333   1.120      0.260      -0.647
O7    -2.579  0.933   0.763   -0.802     0.198      -0.101
O8    -0.924  1.674   -0.754  -1.402     -0.597     1.387
H9    0.850   -1.081  -3.042  0.125      0.344      -0.216
H10   0.775   -2.265  -1.791  -0.135     0.351      0.222
H11   -0.505  -0.979  -1.889  0.977      -0.152     0.032
H12   1.267   -1.572  0.963   0.042      0.447      -0.472
H13   1.295   1.483   1.327   -0.597     -0.849     0.547
H14   1.273   0.215   2.654   0.191      -0.226     0.581
H15   -0.823  -0.752  1.801   -0.164     -0.396     0.189
H16   -3.112  1.511   0.205   0.097      -0.092     0.186
H17   -0.031  1.458   -0.971  1.171      -0.113     -0.476

C#CC/C=C/C=N\C(C)=O

Energy above the relaxed shape: 1.656 eV

atom  x (Å)   y (Å)   z (Å)   Fx (eV/Å)  Fy (eV/Å)  Fz (eV/Å)
C1    2.871   -1.520  -0.083  1.565      0.629      -1.236
C2    2.038   -1.886  0.642   -5.129     -1.617     3.511
C3    0.840   -2.301  1.490   -0.161     0.339      -5.261
C4    -0.436  -1.502  1.173   1.158      -4.305     4.255
C5    -0.488  -0.573  0.336   -2.154     5.532      -5.243
C6    -1.848  0.181   0.133   6.251      0.251      -2.274
N7    -1.998  1.153   -0.653  0.341      1.450      -1.185
C8    -0.977  1.673   -1.564  -1.093     -3.615     -1.099
C9    -0.431  2.989   -1.142  1.140      -2.910     0.525
O10   -0.723  0.999   -2.593  -0.297     2.427      2.623
H11   3.679   -1.349  -0.652  2.112      0.692      -1.634
H12   0.663   -3.345  1.251   -0.062     -0.213     0.308
H13   1.131   -2.184  2.431   0.822      0.252      4.196
H14   -1.329  -1.745  1.779   0.608      0.008      -0.289
H15   0.296   -0.252  -0.401  -0.553     -0.537     1.139
H16   -2.573  -0.116  0.729   -3.719     -1.329     2.616
H17   -1.127  3.701   -1.043  -2.803     2.505      0.088
H18   0.031   2.910   -0.184  0.219      -0.415     0.890
H19   0.317   3.265   -1.779  1.755      0.859      -1.930